Bond dissociation enthalpy by substituent (computed, isolated molecules, 298.15 K, ±1.8 kJ/mol)

{"substituent": "aminomethyl", "molecule": "NCC(O)CS", "product": "NCC([O])CS + [H]", "bond_dissociation_enthalpy_kj_per_mol": 450.9}
{"substituent": "carboxymethyl", "molecule": "O=C(O)CC(O)CS", "product": "[O]C(CS)CC(=O)O + [H]", "bond_dissociation_enthalpy_kj_per_mol": 452.5}
{"substituent": "propargyl", "molecule": "C#CCC(O)CS", "product": "C#CCC([O])CS + [H]", "bond_dissociation_enthalpy_kj_per_mol": 452.8}
{"substituent": "benzyl", "molecule": "OC(CS)Cc1ccccc1", "product": "[O]C(CS)Cc1ccccc1 + [H]", "bond_dissociation_enthalpy_kj_per_mol": 450.3}
{"substituent": "chloro", "molecule": "OC(Cl)CS", "product": "[O]C(Cl)CS + [H]", "bond_dissociation_enthalpy_kj_per_mol": 453.3}
{"substituent": "carboxy", "molecule": "O=C(O)C(O)CS", "product": "[O]C(CS)C(=O)O + [H]", "bond_dissociation_enthalpy_kj_per_mol": 457.7}
{"substituent": "2-oxopropyl", "molecule": "CC(=O)CC(O)CS", "product": "CC(=O)CC([O])CS + [H]", "bond_dissociation_enthalpy_kj_per_mol": 455.4}
{"substituent": "H", "molecule": "OCCS", "product": "[O]CCS + [H]", "bond_dissociation_enthalpy_kj_per_mol": 445.2}
{"substituent": "ethyl", "molecule": "CCC(O)CS", "product": "CCC([O])CS + [H]", "bond_dissociation_enthalpy_kj_per_mol": 451.8}
{"substituent": "trimethylsilyl", "molecule": "C[Si](C)(C)C(O)CS", "product": "C[Si](C)(C)C([O])CS + [H]", "bond_dissociation_enthalpy_kj_per_mol": 400.6}
{"substituent": "methoxymethyl", "molecule": "COCC(O)CS", "product": "COCC([O])CS + [H]", "bond_dissociation_enthalpy_kj_per_mol": 453.3}
{"substituent": "chloromethyl", "molecule": "OC(CS)CCl", "product": "[O]C(CS)CCl + [H]", "bond_dissociation_enthalpy_kj_per_mol": 454.3}